Computed vibrations (isolated molecules, harmonic)

O=[N+]([O-])c1ccc(C2CC2)cn1, C8H8N2O2:

Harmonic vibrations (cm^-1): 32, 56, 99, 148, 219, 252, 327, 381, 420, 440, 534, 540, 617, 640, 701, 772, 788, 804, 834, 868, 873, 914, 926, 961, 998, 1039, 1055, 1071, 1080, 1132, 1132, 1180, 1207, 1209, 1251, 1300, 1341, 1379, 1387, 1447, 1479, 1506, 1520, 1601, 1633, 1647, 3147, 3150, 3173, 3178, 3188, 3235, 3247, 3248
Zero-point energy: 96.2 kcal/mol
Entropy at 298.15 K (vibrations below 60 cm^-1 counted as 60): 415.0 J/(mol K)
Rotational constants (GHz): 3.219, 0.473, 0.426

O=[N+]([O-])c1ccc(F)cn1, C5H3FN2O2:

Harmonic vibrations (cm^-1): 32, 111, 227, 325, 363, 402, 428, 508, 531, 625, 641, 692, 787, 827, 869, 882, 939, 990, 1035, 1123, 1165, 1271, 1294, 1326, 1381, 1422, 1504, 1610, 1634, 1658, 3203, 3222, 3250
Zero-point energy: 51.9 kcal/mol
Entropy at 298.15 K (vibrations below 60 cm^-1 counted as 60): 366.2 J/(mol K)
Rotational constants (GHz): 4.075, 0.830, 0.689

O=[N+]([O-])c1ccc(O)nc1, C5H4N2O3:

Harmonic vibrations (cm^-1): 58, 112, 226, 290, 369, 422, 428, 496, 534, 560, 647, 659, 732, 785, 840, 859, 886, 975, 1003, 1033, 1128, 1166, 1192, 1307, 1338, 1357, 1390, 1463, 1523, 1590, 1639, 1668, 3226, 3227, 3240, 3783
Zero-point energy: 60.3 kcal/mol
Entropy at 298.15 K (vibrations below 60 cm^-1 counted as 60): 368.1 J/(mol K)
Rotational constants (GHz): 4.046, 0.850, 0.703